## Enthalpies of isomers, calculated (gas phase, 298.15 K)

### C8H12N2O3 (±1 kJ/mol)

isomer	enthalpy above the lowest of these (kJ/mol)
C=CO[C@@H](/C=C\NC(C)=O)C(N)=O	0.0
C=CO[C@@H](/C=C/NC(C)=O)C(N)=O	18.7

### C11H14O (±2 kJ/mol)

isomer	enthalpy above the lowest of these (kJ/mol)
CCO[C@@H]1CCc2ccccc21	0.0
C[C@@H](O)/C=C/Cc1ccccc1	33.7
C=CC[C@@H](CO)c1ccccc1	52.1
O[C@@H](Cc1ccccc1)C1CC1	61.6
C#CC[C@@H]1CC[C@@H](C(=C)C)C1=O	187.5